Enthalpies of homolysis of N#Cc1ccc(C(C=O)C=Cc2ccco2)cc1 (computed, isolated molecules, 298.15 K, ±0.7 kcal/mol)

bond: radicals formed | enthalpy of homolysis (kcal/mol)
- C-C: [C]#N + O=CC(C=Cc1ccco1)c1cc[c]cc1 | 133.3
- C-C: N#Cc1cc[c]cc1 + O=C[CH]C=Cc1ccco1 | 76.3
- C-C: N#Cc1ccc([CH]C=Cc2ccco2)cc1 + [CH]=O | 54.0
- C-C: N#Cc1ccc([CH]C=O)cc1 + [CH]=Cc1ccco1 | 84.3
- C-C: [CH]=CC(C=O)c1ccc(C#N)cc1 + [c]1ccco1 | 127.4
- C-H: N#Cc1[c]cc(C(C=O)C=Cc2ccco2)cc1 + [H] | 114.5
- C-H: N#Cc1c[c]c(C(C=O)C=Cc2ccco2)cc1 + [H] | 113.0
- C-H: N#Cc1ccc([C](C=O)C=Cc2ccco2)cc1 + [H] | 70.4
- C-H: N#Cc1ccc(C([C]=O)C=Cc2ccco2)cc1 + [H] | 89.0
- C-H: N#Cc1ccc(C([C]=Cc2ccco2)C=O)cc1 + [H] | 110.4
- C-H: N#Cc1ccc(C(C=O)C=[C]c2ccco2)cc1 + [H] | 105.1
- C-H: N#Cc1ccc(C(C=O)C=Cc2[c]cco2)cc1 + [H] | 120.1
- C-H: N#Cc1ccc(C(C=O)C=Cc2c[c]co2)cc1 + [H] | 120.1
- C-H: N#Cc1ccc(C(C=O)C=Cc2cc[c]o2)cc1 + [H] | 119.9